## Conformers of C[Si](C)(C)/C=C/C=C\[C@H]1CO1 (computed, isolated molecules, atoms numbered as in the SMILES, hydrogens last, machine-learned potential, ±0.1 kcal/mol)

conformer: shape | relative energy (kcal/mol)
1: C1-Si2-C5-C6 -121°; C5-C6-C7-C8 -179°; C7-C8-C9-C10 151° | 0.00
2: C1-Si2-C5-C6 0°; C5-C6-C7-C8 180°; C7-C8-C9-C10 -76° | 1.25
3: C1-Si2-C5-C6 -119°; C5-C6-C7-C8 179°; C7-C8-C9-C10 -63° | 1.26